Distorted molecules: calculated positions (Å) and forces (kJ/mol/Å, ±0.9); atoms in the order of the SMILES, hydrogens last

# C[C@H]1OCOO1

Energy above the relaxed shape: 93.9 kJ/mol

12
positions, forces
C 1.681 0.166 0.369 -62.8 478.1 -532.8
C 0.342 -0.367 0.335 -125.4 -163.3 121.1
O -0.699 0.561 0.596 31.3 15.6 -3.1
C -1.739 0.200 -0.285 2.8 3.0 -1.0
O -1.433 -1.103 -0.718 10.7 2.8 0.7
O 0.000 -0.948 -0.907 26.5 11.5 -5.1
H 2.451 -0.419 0.003 125.6 -157.2 -0.3
H 1.635 1.044 -0.595 21.5 -208.6 234.7
H 1.903 0.817 1.143 34.6 50.9 183.3
H 0.326 -1.138 1.110 -65.8 -31.6 -0.1
H -2.692 0.147 0.238 0.8 -0.3 1.1
H -1.768 0.892 -1.128 0.4 -1.1 1.5

# C=CBCF

Energy above the relaxed shape: 173.2 kJ/mol

11
positions, forces
C -1.511 -0.579 1.183 -155.8 -703.7 311.2
C -0.468 -0.696 0.429 68.3 -137.2 -88.8
B 0.056 0.479 -0.209 194.5 252.2 -135.6
C 1.275 0.523 -1.192 349.8 128.9 136.3
F 2.110 -0.614 -1.515 -174.5 41.4 -4.8
H -1.889 -1.751 1.767 65.2 371.7 -166.6
H -1.986 0.247 1.510 -137.2 258.3 72.0
H -0.049 -1.635 0.160 12.1 -79.2 23.4
H -0.387 1.583 -0.011 0.0 -23.2 -6.5
H 2.196 1.190 -0.734 -263.0 -80.4 -78.2
H 0.923 1.067 -2.065 40.5 -28.5 -62.3

# CC(C)(C)CC(=O)[N+](=O)[O-]

Energy above the relaxed shape: 39.8 kJ/mol

21
positions, forces
C -1.057 0.524 1.707 -38.1 35.7 -92.9
C -0.618 0.235 0.226 380.5 -321.7 478.4
C -0.606 -1.334 0.107 -52.0 75.0 -62.3
C -1.410 0.876 -0.738 -187.6 150.7 -226.5
C 0.912 0.690 0.226 -60.2 28.7 -62.0
C 1.555 0.325 -1.069 4.7 10.3 13.3
O 1.534 0.891 -2.108 -3.1 -0.7 -8.2
N 2.343 -1.033 -1.040 -3.8 0.7 -8.1
O 2.737 -1.422 0.049 2.2 -1.3 4.9
O 2.510 -1.581 -2.109 0.7 -0.9 1.5
H -0.999 1.598 1.890 -5.7 2.9 9.4
H -2.098 0.218 1.813 -4.8 3.6 10.5
H -0.472 0.015 2.473 12.0 -8.9 -32.5
H 0.042 -1.856 0.810 3.5 35.3 5.2
H -0.314 -1.618 -0.907 -2.6 -12.8 0.2
H -1.628 -1.684 0.258 -0.6 -10.7 -2.3
H -1.062 0.674 -1.750 -8.0 5.8 -10.6
H -1.409 1.956 -0.590 -8.4 8.5 -9.7
H -2.440 0.525 -0.660 -7.7 7.1 -10.5
H 1.494 0.280 1.046 -33.1 -12.9 3.4
H 0.914 1.778 0.281 12.2 5.6 -1.5